# Conformers (computed, isolated molecules, atoms numbered as in the SMILES, hydrogens last, from a machine-learned potential, ±0.1 kcal/mol)

## CC(=O)NC[C@@H]1C[C@@H](CCO)[C@]2(NN)C[C@@H]2N1B(O)OCO

conformer: shape, energy above the lowest (kcal/mol)
1: C1-C2-N4-C5 -180°; C2-N4-C5-C6 -105°; N4-C5-C6-C7 79°; C7-C8-C9-C10 -159°; C8-C9-C10-O11 -68°; hydrogen bond N13-H···O11 2.08 Å; hydrogen bond O19-H···O22 2.00 Å, 0.00
2: C1-C2-N4-C5 -173°; C2-N4-C5-C6 72°; N4-C5-C6-C7 179°; C7-C8-C9-C10 48°; C8-C9-C10-O11 172°, 1.59
3: C1-C2-N4-C5 -178°; C2-N4-C5-C6 90°; N4-C5-C6-C7 56°; C7-C8-C9-C10 -167°; C8-C9-C10-O11 -68°, 3.32

## CC(=O)NC[C@@H]1C[C@@H](P(C)C)c2nc(CNc3nnon3)cnc21

1: C1-C2-N4-C5 -170°; C2-N4-C5-C6 85°; N4-C5-C6-C7 -174°; C7-C8-P9-C10 75°; N13-C14-C15-N16 51°, 0.00
2: C1-C2-N4-C5 -174°; C2-N4-C5-C6 111°; N4-C5-C6-C7 -177°; C7-C8-P9-C10 -79°; N13-C14-C15-N16 51°, 0.04
3: C1-C2-N4-C5 -178°; C2-N4-C5-C6 -100°; N4-C5-C6-C7 65°; C7-C8-P9-C10 -76°; N13-C14-C15-N16 -61°, 0.19
4: C1-C2-N4-C5 178°; C2-N4-C5-C6 157°; N4-C5-C6-C7 176°; C7-C8-P9-C10 -63°; N13-C14-C15-N16 -64°; hydrogen bond N4-H···N23 2.27 Å, 0.87
5: C1-C2-N4-C5 178°; C2-N4-C5-C6 94°; N4-C5-C6-C7 -68°; C7-C8-P9-C10 -79°; N13-C14-C15-N16 47°, 1.36

## CC(=O)NC[C@@H]1CC[C@@](Cl)(S(N)(=O)=O)[C@@H](N)C1

1: C1-C2-N4-C5 176°; C2-N4-C5-C6 96°; N4-C5-C6-C7 60°; C8-C9-S11-N12 -170°; C9-S11-N12-H29 74°; C5 on C6 axial; Cl10 on C9 equatorial; S11 on C9 axial; N16 on C15 equatorial; hydrogen bond N12-H···N16 2.14 Å, 0.00
2: C1-C2-N4-C5 178°; C2-N4-C5-C6 -79°; N4-C5-C6-C7 -62°; C8-C9-S11-N12 -159°; C9-S11-N12-H29 77°; C5 on C6 axial; Cl10 on C9 equatorial; S11 on C9 axial; N16 on C15 equatorial; hydrogen bond N12-H···N16 2.17 Å, 0.63
3: C1-C2-N4-C5 -179°; C2-N4-C5-C6 81°; N4-C5-C6-C7 -174°; C8-C9-S11-N12 -64°; C9-S11-N12-H29 132°; C5 on C6 equatorial; Cl10 on C9 axial; S11 on C9 equatorial; N16 on C15 axial, 0.93
4: C1-C2-N4-C5 -179°; C2-N4-C5-C6 99°; N4-C5-C6-C7 62°; C8-C9-S11-N12 -69°; C9-S11-N12-H29 136°; C5 on C6 equatorial; Cl10 on C9 axial; S11 on C9 equatorial; N16 on C15 axial, 0.94
5: C1-C2-N4-C5 179°; C2-N4-C5-C6 77°; N4-C5-C6-C7 -172°; C8-C9-S11-N12 -175°; C9-S11-N12-H29 -71°; C5 on C6 equatorial; Cl10 on C9 axial; S11 on C9 equatorial; N16 on C15 axial; hydrogen bond N16-H···O13 2.06 Å, 1.01

## CC(=O)NC[C@@H]1CC[C@@](Cl)(S(N)(=O)=O)[C@H](N)C1

1: C1-C2-N4-C5 178°; C2-N4-C5-C6 97°; N4-C5-C6-C7 62°; C8-C9-S11-N12 -169°; C9-S11-N12-H29 -48°; C5 on C6 equatorial; Cl10 on C9 axial; S11 on C9 equatorial; N16 on C15 equatorial; hydrogen bond N12-H···N16 2.13 Å, 0.00
2: C1-C2-N4-C5 178°; C2-N4-C5-C6 100°; N4-C5-C6-C7 -61°; C8-C9-S11-N12 -59°; C9-S11-N12-H29 -106°; C5 on C6 equatorial; Cl10 on C9 axial; S11 on C9 equatorial; N16 on C15 equatorial; hydrogen bond N16-H···O14 2.23 Å, 3.46
3: C1-C2-N4-C5 -8°; C2-N4-C5-C6 -87°; N4-C5-C6-C7 -60°; C8-C9-S11-N12 -169°; C9-S11-N12-H29 -49°; C5 on C6 equatorial; Cl10 on C9 axial; S11 on C9 equatorial; N16 on C15 equatorial; hydrogen bond N12-H···N16 2.16 Å, 3.75
4: C1-C2-N4-C5 180°; C2-N4-C5-C6 79°; N4-C5-C6-C7 -175°; C8-C9-S11-N12 -167°; C9-S11-N12-H29 145°; C5 on C6 equatorial; Cl10 on C9 axial; S11 on C9 equatorial; N16 on C15 equatorial, 3.95
5: C1-C2-N4-C5 -179°; C2-N4-C5-C6 -98°; N4-C5-C6-C7 61°; C8-C9-S11-N12 64°; C9-S11-N12-H29 -114°; C5 on C6 equatorial; Cl10 on C9 axial; S11 on C9 equatorial; N16 on C15 equatorial; hydrogen bond N16-H···O13 2.15 Å, 4.89

## CC(=O)NC[C@@H]1CC[C@](Cl)(S(N)(=O)=O)[C@H](N)C1

1: C1-C2-N4-C5 -9°; C2-N4-C5-C6 -105°; N4-C5-C6-C7 -175°; C8-C9-S11-N12 169°; C9-S11-N12-H29 -74°; C5 on C6 equatorial; Cl10 on C9 equatorial; S11 on C9 axial; N16 on C15 equatorial; hydrogen bond N12-H···N16 2.17 Å, 0.00
2: C1-C2-N4-C5 -178°; C2-N4-C5-C6 -81°; N4-C5-C6-C7 -64°; C8-C9-S11-N12 166°; C9-S11-N12-H29 85°; C5 on C6 equatorial; Cl10 on C9 equatorial; S11 on C9 axial; N16 on C15 equatorial, 0.22
3: C1-C2-N4-C5 174°; C2-N4-C5-C6 -104°; N4-C5-C6-C7 50°; C8-C9-S11-N12 64°; C9-S11-N12-H29 -129°; C5 on C6 axial; Cl10 on C9 axial; S11 on C9 equatorial; N16 on C15 axial; hydrogen bond N4-H···N16 2.04 Å; hydrogen bond N16-H···O14 2.28 Å, 0.45
4: C1-C2-N4-C5 179°; C2-N4-C5-C6 80°; N4-C5-C6-C7 -173°; C8-C9-S11-N12 62°; C9-S11-N12-H29 -72°; C5 on C6 equatorial; Cl10 on C9 equatorial; S11 on C9 axial; N16 on C15 equatorial, 0.45
5: C1-C2-N4-C5 -177°; C2-N4-C5-C6 77°; N4-C5-C6-C7 -176°; C8-C9-S11-N12 161°; C9-S11-N12-H29 139°; C5 on C6 equatorial; Cl10 on C9 equatorial; S11 on C9 axial; N16 on C15 equatorial, 1.19

## CC(=O)NCC1CCCCC1

1: C1-C2-N4-C5 176°; C2-N4-C5-C6 -82°; N4-C5-C6-C7 -63°; C5 on C6 equatorial, 0.00
2: C1-C2-N4-C5 -178°; C2-N4-C5-C6 -104°; N4-C5-C6-C7 61°; C5 on C6 equatorial, 0.18
3: C1-C2-N4-C5 -179°; C2-N4-C5-C6 101°; N4-C5-C6-C7 -64°; C5 on C6 equatorial, 0.43
4: C1-C2-N4-C5 -178°; C2-N4-C5-C6 82°; N4-C5-C6-C7 -173°; C5 on C6 axial, 1.76
5: C1-C2-N4-C5 10°; C2-N4-C5-C6 85°; N4-C5-C6-C7 63°; C5 on C6 equatorial, 2.42